Computed proton affinities of COC(=O)c1ccc(F)s1 (gas phase, 298.15 K, ±2 kJ/mol):

ion formed,atom,proton affinity (kJ/mol)
COC(=[OH+])c1ccc(F)s1,O,837.6